Heats of reaction (computed, isolated molecules, 298.15 K, ±3 kJ/mol)

reaction: heat of reaction (kJ/mol)
- O=C(O)C(C(=O)O)C1CC1 + methane, C ⇌ acetic acid, CC(=O)O + carboxymethylcyclopropane, O=C(O)CC1CC1: -2
- O=C(O)C(C(=O)O)C1CC1 + methane, C ⇌ methylcyclopropane, CC1CC1 + malonic acid, O=C(O)CC(=O)O: 14